Tautomers (computed, isolated molecules, 298.15 K, from a machine-learned potential, ±0.03 eV)

tautomer A	tautomer B	ΔH (A to B) (eV)	ΔG (A to B) (eV)	B at equilibrium (%)
Cc1ccc(C=C(O)ON=CC(N)=O)cc1	Cc1ccc(CC(=O)ON=CC(N)=O)cc1	-0.852	-0.852	>99
Cc1ccc(CC(=O)ON=CC(=N)O)cc1	Cc1ccc(CC(=O)ON=CC(N)=O)cc1	-0.506	-0.536	>99
Cc1ccc(C=C(O)ON=CC(=N)O)cc1	Cc1ccc(CC(=O)ON=CC(N)=O)cc1	-1.377	-1.411	>99
C=C(O)OC1=CCC1	CC(=O)OC1=CCC1	-1.152	-1.160	>99